# Bond dissociation enthalpies (computed, gas phase, 298.15 K, ±0.02 eV)

## C#CC(C)CC[N+](=O)[O-]

bond	radicals formed	bond dissociation enthalpy (eV)
C-C	[C]#C + C[CH]CC[N+](=O)[O-]	5.381
C-C	C#C[CH]CC[N+](=O)[O-] + [CH3]	3.444
C-C	C#C[CH]C + [CH2]C[N+](=O)[O-]	3.447
C-C	C#CC([CH2])C + [CH2][N+](=O)[O-]	4.009
C-H	[C]#CC(C)CC[N+](=O)[O-] + [H]	5.780
C-H	C#C[C](C)CC[N+](=O)[O-] + [H]	3.782
C-H	C#CC([CH2])CC[N+](=O)[O-] + [H]	4.465
C-H	C#CC(C)[CH]C[N+](=O)[O-] + [H]	4.363
C-H	C#CC(C)C[CH][N+](=O)[O-] + [H]	4.198
C-N	C#CC(C)C[CH2] + O=[N+][O-]	2.707

## C#CCCC(C)C#C

bond	radicals formed	bond dissociation enthalpy (eV)
C-C	[C]#C + C#CC(C)C[CH2]	5.430
C-C	C#C[CH2] + C#CC([CH2])C	3.471
C-C	C#CC[CH2] + C#C[CH]C	3.411
C-C	C#C[CH]CCC#C + [CH3]	3.408
C-C	C#CCC[CH]C + [C]#C	5.370
C-H	[C]#CCCC(C)C#C + [H]	5.777
C-H	C#C[CH]CC(C)C#C + [H]	3.871
C-H	C#CC[CH]C(C)C#C + [H]	4.388
C-H	C#CCC[C](C)C#C + [H]	3.767
C-H	C#CCCC([CH2])C#C + [H]	4.432
C-H	[C]#CC(C)CCC#C + [H]	5.747

## C#CCCC(C)C1CC1

bond	radicals formed	bond dissociation enthalpy (eV)
C-C	[C]#C + [CH2]CC(C)C1CC1	5.449
C-C	C#C[CH2] + [CH2]C(C)C1CC1	3.438
C-C	C#CC[CH2] + C[CH]C1CC1	3.812
C-C	C#CCC[CH]C1CC1 + [CH3]	3.791
C-C	C#CCC[CH]C + [CH]1CC1	4.249
C-H	[C]#CCCC(C)C1CC1 + [H]	5.767
C-H	C#C[CH]CC(C)C1CC1 + [H]	3.877
C-H	C#CC[CH]C(C)C1CC1 + [H]	4.346
C-H	C#CCC[C](C)C1CC1 + [H]	4.181
C-H	C#CCCC([CH2])C1CC1 + [H]	4.411
C-H	C#CCCC(C)[C]1CC1 + [H]	4.610
C-H	C#CCCC(C)C1[CH]C1 + [H]	4.708

## C#CCCC(C)C=C

bond	radicals formed	bond dissociation enthalpy (eV)
C-C	[C]#C + [CH2]CC(C)C=C	5.445
C-C	C#C[CH2] + [CH2]C(C)C=C	3.452
C-C	C#CC[CH2] + C=C[CH]C	3.259
C-C	C#CCC[CH]C=C + [CH3]	3.298
C-C	C#CCC[CH]C + [CH]=C	4.323
C-H	[C]#CCCC(C)C=C + [H]	5.770
C-H	C#C[CH]CC(C)C=C + [H]	3.886
C-H	C#CC[CH]C(C)C=C + [H]	4.359
C-H	C#CCC[C](C)C=C + [H]	3.649
C-H	C#CCCC([CH2])C=C + [H]	4.418
C-H	C#CCCC(C)[C]=C + [H]	4.675
C-H	[CH]=CC(C)CCC#C + [H]	4.827

## C#CCCC(C)C=O

bond	radicals formed	bond dissociation enthalpy (eV)
C-C	[C]#C + [CH2]CC(C)C=O	5.466
C-C	C#C[CH2] + [CH2]C(C)C=O	3.439
C-C	C#CC[CH2] + C[CH]C=O	3.469
C-C	C#CCC[CH]C=O + [CH3]	3.493
C-C	C#CCC[CH]C + [CH]=O	3.585
C-H	[C]#CCCC(C)C=O + [H]	5.767
C-H	C#C[CH]CC(C)C=O + [H]	3.877
C-H	C#CC[CH]C(C)C=O + [H]	4.340
C-H	C#CCC[C](C)C=O + [H]	3.781
C-H	C#CCCC([CH2])C=O + [H]	4.421
C-H	C#CCCC(C)[C]=O + [H]	3.880

## C#CCCC(C)CC

bond	radicals formed	bond dissociation enthalpy (eV)
C-C	[C]#C + [CH2]CC(C)CC	5.433
C-C	C#C[CH2] + [CH2]C(C)CC	3.400
C-C	C#CC[CH2] + C[CH]CC	3.820
C-C	C#CCC[CH]CC + [CH3]	3.813
C-C	C#CCC[CH]C + [CH2]C	3.759
C-C	C#CCCC([CH2])C + [CH3]	3.860
C-H	[C]#CCCC(C)CC + [H]	5.771
C-H	C#C[CH]CC(C)CC + [H]	3.857
C-H	C#CC[CH]C(C)CC + [H]	4.318
C-H	C#CCC[C](C)CC + [H]	4.210
C-H	C#CCCC([CH2])CC + [H]	4.401
C-H	C#CCCC(C)[CH]C + [H]	4.264
C-H	C#CCCC(C)C[CH2] + [H]	4.395

## C#CCCC(C)CN

bond	radicals formed	bond dissociation enthalpy (eV)
C-C	[C]#C + [CH2]CC(C)CN	5.429
C-C	C#C[CH2] + [CH2]C(C)CN	3.399
C-C	C#CC[CH2] + C[CH]CN	3.860
C-C	C#CCC[CH]CN + [CH3]	3.835
C-C	C#CCC[CH]C + [CH2]N	3.495
C-N	C#CCCC([CH2])C + [NH2]	3.709
C-H	[C]#CCCC(C)CN + [H]	5.750
C-H	C#C[CH]CC(C)CN + [H]	3.821
C-H	C#CC[CH]C(C)CN + [H]	4.325
C-H	C#CCC[C](C)CN + [H]	4.182
C-H	C#CCCC([CH2])CN + [H]	4.402
C-H	C#CCCC(C)[CH]N + [H]	4.012
N-H	C#CCCC(C)C[NH] + [H]	4.307

## C#CCCC(C)Cc1ccccc1

bond	radicals formed	bond dissociation enthalpy (eV)
C-C	[C]#C + [CH2]CC(C)Cc1ccccc1	5.426
C-C	C#C[CH2] + [CH2]C(C)Cc1ccccc1	3.416
C-C	C#CC[CH2] + C[CH]Cc1ccccc1	3.881
C-C	C#CCC[CH]Cc1ccccc1 + [CH3]	3.863
C-C	C#CCC[CH]C + [CH2]c1ccccc1	3.314
C-C	C#CCCC([CH2])C + [c]1ccccc1	4.479
C-H	[C]#CCCC(C)Cc1ccccc1 + [H]	5.769
C-H	C#C[CH]CC(C)Cc1ccccc1 + [H]	3.844
C-H	C#CC[CH]C(C)Cc1ccccc1 + [H]	4.318
C-H	C#CCC[C](C)Cc1ccccc1 + [H]	4.201
C-H	C#CCCC([CH2])Cc1ccccc1 + [H]	4.412
C-H	C#CCCC(C)[CH]c1ccccc1 + [H]	3.830
C-H	C#CCCC(C)Cc1[c]cccc1 + [H]	4.878
C-H	C#CCCC(C)Cc1c[c]ccc1 + [H]	4.875
C-H	C#CCCC(C)Cc1cc[c]cc1 + [H]	4.894